Conformers (computed, isolated molecules, atoms numbered as in the SMILES, hydrogens last, from a machine-learned potential, ±0.1 kcal/mol)

**CCc1nc(C2CC2)cs1**

conformer	shape	energy above the lowest (kcal/mol)
1	C1-C2-C3-N4 -90°; N4-C5-C6-C7 -35°	0.00
2	C1-C2-C3-N4 -76°; N4-C5-C6-C7 96°	1.80
3	C1-C2-C3-N4 -48°; N4-C5-C6-C7 -165°	1.91
4	C1-C2-C3-N4 -84°; N4-C5-C6-C7 146°	2.01

**CCc1nc(C=O)cs1**

conformer	shape	energy above the lowest (kcal/mol)
1	C1-C2-C3-N4 85°; N4-C5-C6-O7 179°	0.00
2	C1-C2-C3-N4 1°; N4-C5-C6-O7 180°	0.20
3	C1-C2-C3-N4 -83°; N4-C5-C6-O7 0°	2.42

16
CCc1nc(C=O)cs1 conformer 1, 0.00 kcal/mol
C -0.7628 2.4289 -0.6576
C -1.0502 1.5086 0.5274
C -0.5330 0.1262 0.2941
N 0.6864 -0.2534 0.5376
C 0.8730 -1.5654 0.1720
C 2.1902 -2.1909 0.3817
O 2.4358 -3.3430 0.1039
C -0.2172 -2.1954 -0.3602
S -1.5292 -1.1122 -0.4058
H 0.3081 2.4872 -0.8404
H -1.2432 2.0578 -1.5618
H -1.1357 3.4321 -0.4597
H -0.5658 1.8890 1.4257
H -2.1224 1.4685 0.7208
H 2.9483 -1.5221 0.8182
H -0.2824 -3.2157 -0.6961

16
CCc1nc(C=O)cs1 conformer 2, 0.20 kcal/mol
C -0.8082 1.6789 1.7227
C -0.0984 1.9109 0.3983
C 0.2106 0.6308 -0.3165
N -0.1057 -0.5542 0.1097
C 0.3145 -1.5225 -0.7744
C 0.0493 -2.9384 -0.4699
O 0.3789 -3.8517 -1.1925
C 0.9597 -1.0692 -1.8888
S 1.0520 0.6304 -1.8399
H -1.7491 1.1554 1.5710
H -0.1981 1.0726 2.3880
H -1.0120 2.6322 2.2064
H 0.8342 2.4554 0.5569
H -0.7095 2.5358 -0.2559
H -0.4805 -3.1088 0.4800
H 1.3622 -1.6577 -2.6951

16
CCc1nc(C=O)cs1 conformer 3, 2.42 kcal/mol
C 0.3323 1.5219 2.1174
C 1.2940 0.8799 1.1193
C 0.5641 0.2800 -0.0384
N 0.0263 -0.9002 -0.0274
C -0.6214 -1.1521 -1.2130
C -1.3096 -2.4283 -1.4732
O -1.3715 -3.3508 -0.6976
C -0.5755 -0.1437 -2.1372
S 0.3100 1.1715 -1.5137
H -0.3702 0.7812 2.4937
H 0.8813 1.9394 2.9593
H -0.2354 2.3245 1.6481
H 1.8530 0.0779 1.5988
H 2.0116 1.6170 0.7583
H -1.7840 -2.4844 -2.4695
H -1.0050 -0.1338 -3.1250

**CCc1nc(Cc2ccccc2)cs1**

conformer	shape	energy above the lowest (kcal/mol)
1	C1-C2-C3-N4 -77°; N4-C5-C6-C7 -180°; C5-C6-C7-C8 -91°	0.00
2	C1-C2-C3-N4 -83°; N4-C5-C6-C7 66°; C5-C6-C7-C8 90°	0.75
3	C1-C2-C3-N4 74°; N4-C5-C6-C7 -63°; C5-C6-C7-C8 93°	0.78
4	C1-C2-C3-N4 -63°; N4-C5-C6-C7 -68°; C5-C6-C7-C8 -84°	0.86

**CCc1nc(OC)cs1**

conformer	shape	energy above the lowest (kcal/mol)
1	C1-C2-C3-N4 70°; N4-C5-O6-C7 -2°	0.00
2	C1-C2-C3-N4 -75°; N4-C5-O6-C7 -1°	0.02
3	C1-C2-C3-N4 -80°; N4-C5-O6-C7 180°	0.46

18
CCc1nc(OC)cs1 conformer 1, 0.00 kcal/mol
C -2.4566 -0.8887 -0.8144
C -1.1626 -0.8433 -1.6240
C -0.1762 0.1084 -1.0283
N 0.4455 -0.1096 0.1020
C 1.2378 0.9532 0.4223
O 1.9842 0.9506 1.5413
C 1.8527 -0.2004 2.3698
C 1.2314 2.0034 -0.4540
S 0.1800 1.6258 -1.7480
H -2.2456 -1.1823 0.2118
H -3.1551 -1.6048 -1.2447
H -2.9343 0.0899 -0.7972
H -1.3683 -0.5518 -2.6541
H -0.7051 -1.8324 -1.6481
H 2.1445 -1.1009 1.8337
H 2.5179 -0.0281 3.2088
H 0.8273 -0.3129 2.7166
H 1.7824 2.9239 -0.3934

18
CCc1nc(OC)cs1 conformer 2, 0.02 kcal/mol
C -0.0221 1.1455 -2.5208
C -1.1980 0.7672 -1.6226
C -0.7805 0.6370 -0.1937
N -0.0952 -0.3767 0.2695
C 0.1857 -0.1965 1.5919
O 0.8782 -1.1163 2.2873
C 1.2656 -2.2793 1.5624
C -0.2752 0.9587 2.1607
S -1.1073 1.8581 0.9685
H 0.3922 2.1087 -2.2253
H -0.3379 1.2119 -3.5604
H 0.7653 0.3985 -2.4440
H -1.6147 -0.1894 -1.9373
H -1.9891 1.5130 -1.7017
H 0.3932 -2.8132 1.1907
H 1.9057 -2.0185 0.7220
H 1.8075 -2.8930 2.2735
H -0.1734 1.2844 3.1793

18
CCc1nc(OC)cs1 conformer 3, 0.46 kcal/mol
C 2.7469 -1.5358 -0.0862
C 2.4298 -0.0911 -0.4679
C 1.0331 0.2823 -0.0900
N -0.0122 -0.0397 -0.7966
C -1.1554 0.3720 -0.1736
O -2.3008 0.0963 -0.8199
C -3.4730 0.5286 -0.1549
C -0.9985 1.0135 1.0249
S 0.6780 1.1085 1.3816
H 3.7545 -1.8017 -0.4010
H 2.6767 -1.6747 0.9918
H 2.0437 -2.2146 -0.5644
H 3.1331 0.5891 0.0129
H 2.5247 0.0398 -1.5451
H -4.3050 0.2452 -0.7894
H -3.4656 1.6117 -0.0199
H -3.5684 0.0420 0.8175
H -1.7416 1.4285 1.6801

**CCc1nc(S(C)(=O)=O)cs1**

conformer	shape	energy above the lowest (kcal/mol)
1	C1-C2-C3-N4 -93°; N4-C5-S6-C7 -58°	0.00
2	C1-C2-C3-N4 -58°; N4-C5-S6-C7 -58°	0.01
3	C1-C2-C3-N4 -73°; N4-C5-S6-C7 57°	0.04
4	C1-C2-C3-N4 -29°; N4-C5-S6-C7 58°	0.13

**CCc1nc([N+](=O)[O-])cs1**

conformer	shape	energy above the lowest (kcal/mol)
1	C1-C2-C3-N4 -83°; N4-C5-N6-O7 0°	0.00
2	C1-C2-C3-N4 1°; N4-C5-N6-O7 -180°	0.13

16
CCc1nc([N+](=O)[O-])cs1 conformer 1, 0.00 kcal/mol
C 0.8775 0.9748 -2.2599
C 1.5614 0.3327 -1.0540
C 0.5657 -0.2529 -0.1073
N -0.0685 0.4326 0.7999
C -0.9442 -0.3751 1.4485
N -1.7673 0.1701 2.5200
O -1.6369 1.3460 2.8008
O -2.5386 -0.6150 3.0603
C -1.0153 -1.6803 1.0718
S 0.0999 -1.9234 -0.1927
H 0.3084 0.2360 -2.8228
H 1.6171 1.4161 -2.9248
H 0.1947 1.7566 -1.9338
H 2.2541 -0.4432 -1.3798
H 2.1325 1.0793 -0.5043
H -1.6405 -2.4543 1.4781

16
CCc1nc([N+](=O)[O-])cs1 conformer 2, 0.13 kcal/mol
C -1.3386 -1.0172 1.8972
C 0.1066 -0.5448 1.8682
C 0.5019 -0.0065 0.5279
N -0.2925 0.0741 -0.4981
C 0.3768 0.6057 -1.5533
N -0.3156 0.7930 -2.8207
O 0.3472 1.2763 -3.7319
O -1.4842 0.4634 -2.8890
C 1.6813 0.9447 -1.3806
S 2.1146 0.5752 0.2262
H -1.5810 -1.4031 2.8851
H -2.0179 -0.2014 1.6630
H -1.5038 -1.8028 1.1639
H 0.7812 -1.3632 2.1259
H 0.2688 0.2339 2.6160
H 2.3553 1.3726 -2.1000